Relaxed molecules, computed positions (Å). Atoms in the order of the SMILES, hydrogens last

Positions:
C1 -1.627 -3.030 0.128
C2 -2.089 -2.241 -1.097
C3 -2.633 -0.896 -0.727
C4 -2.058 0.287 -0.962
O5 -2.591 1.477 -0.535
C6 -0.765 0.535 -1.678
C7 0.360 0.807 -0.709
C8 1.249 -0.205 -0.360
C9 2.267 0.024 0.561
C10 2.395 1.279 1.138
C11 3.473 1.564 2.139
F12 4.250 2.585 1.754
F13 2.960 1.906 3.331
F14 4.272 0.513 2.342
C15 1.513 2.302 0.799
C16 0.503 2.065 -0.119
H17 -0.825 -2.502 0.645
H18 -1.266 -4.018 -0.154
H19 -2.445 -3.160 0.835
H20 -2.861 -2.811 -1.618
H21 -1.259 -2.138 -1.796
H22 -3.568 -0.894 -0.173
H23 -3.370 1.292 -0.003
H24 -0.905 1.397 -2.331
H25 -0.514 -0.319 -2.301
H26 1.148 -1.184 -0.810
H27 2.955 -0.766 0.823
H28 1.620 3.278 1.252
H29 -0.189 2.854 -0.378

Bonds of each atom but hydrogen, with their lengths:
C1: C2 1.529, H17 1.091, H18 1.089, H19 1.089
C2: C1 1.529, C3 1.497, H20 1.092, H21 1.090
C3: C2 1.497, C4 1.336, H22 1.087
C4: C3 1.336, O5 1.372, C6 1.499
O5: C4 1.372, H23 0.961
C6: C4 1.499, C7 1.509, H24 1.090, H25 1.086
C7: C6 1.509, C8 1.391, C16 1.397
C8: C7 1.391, C9 1.392, H26 1.082
C9: C8 1.392, C10 1.387, H27 1.080
C10: C9 1.387, C11 1.498, C15 1.393
C11: C10 1.498, F12 1.340, F13 1.342, F14 1.336
F12: C11 1.340
F13: C11 1.342
F14: C11 1.336
C15: C10 1.393, C16 1.385, H28 1.081
C16: C7 1.397, C15 1.385, H29 1.081

Double bond: C3=C4
Aromatic bonds: C7:C8, C7:C16, C8:C9, C9:C10, C10:C15, C15:C16

SMILES: CC/C=C(/O)Cc1ccc(C(F)(F)F)cc1


Positions:
C1 -2.029 0.472 2.368
O2 -1.810 -0.029 1.047
C3 -1.022 0.750 0.285
O4 -0.550 1.789 0.663
C5 -0.880 0.158 -1.079
C6 -0.068 -1.092 -1.290
C7 0.744 -1.630 -0.190
C8 1.766 -0.936 0.348
C9 2.218 0.316 -0.231
C10 1.610 0.847 -1.305
C11 0.385 0.267 -1.874
H12 -2.519 1.442 2.330
H13 -1.083 0.574 2.894
H14 -2.662 -0.259 2.856
H15 -1.799 0.204 -1.646
H16 -0.503 -1.816 -1.964
H17 0.507 -2.620 0.172
H18 2.325 -1.359 1.171
H19 3.103 0.784 0.174
H20 2.026 1.716 -1.795
H21 0.236 0.423 -2.933

Bonds of each atom but hydrogen, with their lengths:
C1: O2 1.430, H12 1.087, H13 1.087, H14 1.083
O2: C1 1.430, C3 1.345
C3: O2 1.345, O4 1.202, C5 1.494
O4: C3 1.202
C5: C3 1.494, C6 1.505, C11 1.498, H15 1.081
C6: C5 1.505, C7 1.469, C11 1.547, H16 1.081
C7: C6 1.469, C8 1.347, H17 1.080
C8: C7 1.347, C9 1.452, H18 1.081
C9: C8 1.452, C10 1.344, H19 1.080
C10: C9 1.344, C11 1.470, H20 1.081
C11: C5 1.498, C6 1.547, C10 1.470, H21 1.081

Double bonds: C3=O4, C7=C8, C9=C10

SMILES: COC(=O)[C@@H]1[C@@H]2C=CC=C[C@@H]21


Positions:
C1 -2.180 -1.596 5.881
C2 -1.544 -1.559 4.854
C3 -0.785 -1.540 3.654
C4 -0.932 -0.598 2.699
C5 -0.164 -0.578 1.480
C6 -0.310 0.367 0.529
C7 0.459 0.407 -0.694
C8 0.309 1.359 -1.628
C9 1.042 1.436 -2.908
C10 0.485 0.735 -4.127
C11 1.753 0.249 -3.484
H12 -2.744 -1.623 6.780
H13 -0.056 -2.329 3.519
H14 -1.663 0.188 2.845
H15 0.565 -1.368 1.334
H16 -1.042 1.155 0.680
H17 1.192 -0.379 -0.840
H18 -0.419 2.146 -1.449
H19 1.491 2.399 -3.112
H20 0.555 1.242 -5.079
H21 -0.403 0.140 -3.981
H22 2.684 0.427 -4.000
H23 1.706 -0.684 -2.942

Bonds of each atom but hydrogen, with their lengths:
C1: C2 1.209, H12 1.062
C2: C1 1.209, C3 1.420
C3: C2 1.420, C4 1.349, H13 1.083
C4: C3 1.349, C5 1.441, H14 1.083
C5: C4 1.441, C6 1.349, H15 1.085
C6: C5 1.349, C7 1.445, H16 1.086
C7: C6 1.445, C8 1.342, H17 1.085
C8: C7 1.342, C9 1.477, H18 1.087
C9: C8 1.477, C10 1.512, C11 1.499, H19 1.082
C10: C9 1.512, C11 1.502, H20 1.081, H21 1.079
C11: C9 1.499, C10 1.502, H22 1.079, H23 1.080

Double bonds: C3=C4, C5=C6, C7=C8
Triple bond: C1#C2

SMILES: C#C/C=C/C=C/C=C/C1CC1